# Computed tautomeric equilibria (isolated molecules, 298.15 K, ±0.018 to 0.04 eV)

{"tautomer_a": "c1cc2c([nH]1)NCCC2", "tautomer_b": "C1=CC2CCCNC2=N1", "delta_h_a_to_b_ev": 0.243, "delta_g_a_to_b_ev": 0.257}
{"tautomer_a": "c1cc2c([nH]1)NCCC2", "tautomer_b": "C1=CC2CCCN=C2N1", "delta_h_a_to_b_ev": 0.312, "delta_g_a_to_b_ev": 0.292}
{"tautomer_a": "c1cc2c(cn1)C1NCCC(Sc3cc[nH]n3)C1CCC2", "tautomer_b": "c1cc2c(cn1)C1NCCC(Sc3ccn[nH]3)C1CCC2", "delta_h_a_to_b_ev": -0.042, "delta_g_a_to_b_ev": -0.052}
{"tautomer_a": "c1cc2c(cn1)CCCCCN2", "tautomer_b": "C1=CC2=NCCCCCC2=CN1", "delta_h_a_to_b_ev": 0.584, "delta_g_a_to_b_ev": 0.579}
{"tautomer_a": "c1cc2c(cn1)CCN2", "tautomer_b": "C1=CC2=NCCC2=CN1", "delta_h_a_to_b_ev": 0.553, "delta_g_a_to_b_ev": 0.510}
{"tautomer_a": "c1cc2c(cn1)OCN2", "tautomer_b": "C1=CC2=NCOC2=CN1", "delta_h_a_to_b_ev": 0.211, "delta_g_a_to_b_ev": 0.203}
{"tautomer_a": "c1cc2c(nn1)C(OC13CCCCC1CCC3)CN2", "tautomer_b": "C1=CC2=NCC(OC34CCCCC3CCC4)C2=NN1", "delta_h_a_to_b_ev": 0.278, "delta_g_a_to_b_ev": 0.266}